**Enthalpies of homolysis (calculated, isolated molecules, 298.15 K, some bonds left out, from a machine-learned potential, ±2 kJ/mol)**

**Cc1cc(CO)ccn1**

| bond | radicals formed | enthalpy of homolysis (kJ/mol) |
| --- | --- | --- |
| C-H | Cc1cc(CO)[c]cn1 + hydrogen atom, [H] | 474.8 |
| C-H | Cc1[c]c(CO)ccn1 + hydrogen atom, [H] | 471.5 |
| C-H | Cc1cc(CO)c[c]n1 + hydrogen atom, [H] | 447.3 |
| O-H | Cc1cc(C[O])ccn1 + hydrogen atom, [H] | 439.5 |
| C-C | methyl radical, [CH3] + OCc1c[c]ncc1 | 418.2 |
| C-H | [CH2]c1cc(CO)ccn1 + hydrogen atom, [H] | 380.9 |
| C-H | Cc1cc([CH]O)ccn1 + hydrogen atom, [H] | 346.6 |
| C-O | [CH2]c1ccnc(C)c1 + hydroxyl radical, [OH] | 342.6 |

**Cc1cc(Cc2ccccc2)ccn1**

| bond | radicals formed | enthalpy of homolysis (kJ/mol) |
| --- | --- | --- |
| C-H | Cc1cc(Cc2ccccc2)[c]cn1 + hydrogen atom, [H] | 474.2 |
| C-H | Cc1cc(Cc2cc[c]cc2)ccn1 + hydrogen atom, [H] | 472.5 |
| C-H | Cc1cc(Cc2[c]cccc2)ccn1 + hydrogen atom, [H] | 471.7 |
| C-H | Cc1[c]c(Cc2ccccc2)ccn1 + hydrogen atom, [H] | 470.7 |
| C-H | Cc1cc(Cc2c[c]ccc2)ccn1 + hydrogen atom, [H] | 470.7 |
| C-H | Cc1cc(Cc2ccccc2)c[c]n1 + hydrogen atom, [H] | 445.8 |
| C-C | methyl radical, [CH3] + [c]1cc(Cc2ccccc2)ccn1 | 416.8 |
| C-C | [CH2]c1ccnc(C)c1 + phenyl radical, [c]1ccccc1 | 381.7 |
| C-H | [CH2]c1cc(Cc2ccccc2)ccn1 + hydrogen atom, [H] | 379.7 |
| C-H | Cc1cc([CH]c2ccccc2)ccn1 + hydrogen atom, [H] | 348.3 |